## Effects of one substituent, calculated (isolated molecules, 298.15 K, from a machine-learned potential, ±0.6 kcal/mol)

### Addition of water to the C≡N bond with O

substituent: molecule; product; reaction enthalpy (kcal/mol)
- methylsulfonyl: C=CCC(C#N)S(C)(=O)=O; C=CCC(C(N)=O)S(C)(=O)=O; -22.6
- H: C=CCCC#N; C=CCCC(N)=O; -17.2
- 4-methoxyphenyl: C=CCC(C#N)c1ccc(OC)cc1; C=CCC(C(N)=O)c1ccc(OC)cc1; -18.2
- phenyl: C=CCC(C#N)c1ccccc1; C=CCC(C(N)=O)c1ccccc1; -18.4
- dimethylphosphino: C=CCC(C#N)P(C)C; C=CCC(C(N)=O)P(C)C; -16.7
- acetoxy: C=CCC(C#N)OC(C)=O; C=CCC(OC(C)=O)C(N)=O; -21.8
- isopropyl: C=CCC(C#N)C(C)C; C=CCC(C(N)=O)C(C)C; -15.9

### Bond dissociation enthalpy

substituent: molecule; product; bond dissociation enthalpy (kcal/mol)
- methoxy: COC(Br)CCN; CO[C](Br)CCN + [H]; 96.3
- methoxymethyl: COCC(Br)CCN; COC[C](Br)CCN + [H]; 97.1
- methoxycarbonyl: COC(=O)C(Br)CCN; COC(=O)[C](Br)CCN + [H]; 91.8
- methyl: CC(Br)CCN; C[C](Br)CCN + [H]; 97.2
- acetamido: CC(=O)NC(Br)CCN; CC(=O)N[C](Br)CCN + [H]; 98.2
- carboxy: NCCC(Br)C(=O)O; NCC[C](Br)C(=O)O + [H]; 92.0
- cyclobutyl: NCCC(Br)C1CCC1; NCC[C](Br)C1CCC1 + [H]; 98.2
- H: NCCCBr; NCC[CH]Br + [H]; 98.8
- propynyl: CC#CC(Br)CCN; CC#C[C](Br)CCN + [H]; 86.9

### Loss of carbon dioxide

- 4-aminophenyl: Nc1ccc(C(NCl)C(=O)O)cc1; Nc1ccc(CNCl)cc1 + O=C=O; -6.7
- benzyl: O=C(O)C(Cc1ccccc1)NCl; ClNCCc1ccccc1 + O=C=O; -7.4
- acetoxy: CC(=O)OC(NCl)C(=O)O; CC(=O)OCNCl + O=C=O; -11.8
- carboxy: O=C(O)C(NCl)C(=O)O; O=C(O)CNCl + O=C=O; -9.0
- H: O=C(O)CNCl; CNCl + O=C=O; -6.8
- cyanomethyl: N#CCC(NCl)C(=O)O; N#CCCNCl + O=C=O; -9.1
- 4-fluorophenyl: O=C(O)C(NCl)c1ccc(F)cc1; Fc1ccc(CNCl)cc1 + O=C=O; -7.2